## Computed bond dissociation enthalpies (isolated molecules, 298.15 K, from a machine-learned potential, ±0.5 kcal/mol)

### CC1CCCC(O)C1

{"bond": "C-C", "radicals_formed": "[CH3] + OC1C[CH]CCC1", "bond_dissociation_enthalpy_kcal_per_mol": 89.1}
{"bond": "C-O", "radicals_formed": "CC1C[CH]CCC1 + [OH]", "bond_dissociation_enthalpy_kcal_per_mol": 95.9}
{"bond": "C-H", "radicals_formed": "[CH2]C1CCCC(O)C1 + [H]", "bond_dissociation_enthalpy_kcal_per_mol": 102.2}
{"bond": "C-H", "radicals_formed": "C[C]1CCCC(O)C1 + [H]", "bond_dissociation_enthalpy_kcal_per_mol": 97.2}
{"bond": "C-H", "radicals_formed": "CC1[CH]CCC(O)C1 + [H]", "bond_dissociation_enthalpy_kcal_per_mol": 99.5}
{"bond": "C-H", "radicals_formed": "CC1C[CH]CC(O)C1 + [H]", "bond_dissociation_enthalpy_kcal_per_mol": 98.9}
{"bond": "C-H", "radicals_formed": "CC1CC[CH]C(O)C1 + [H]", "bond_dissociation_enthalpy_kcal_per_mol": 100.0}
{"bond": "C-H", "radicals_formed": "CC1CCC[C](O)C1 + [H]", "bond_dissociation_enthalpy_kcal_per_mol": 94.1}
{"bond": "O-H", "radicals_formed": "CC1CCCC([O])C1 + [H]", "bond_dissociation_enthalpy_kcal_per_mol": 105.6}
{"bond": "C-H", "radicals_formed": "CC1[CH]C(O)CCC1 + [H]", "bond_dissociation_enthalpy_kcal_per_mol": 100.0}

### O=C(CO)NCC1CC1

{"bond": "C-C", "radicals_formed": "O=[C]NCC1CC1 + [CH2]O", "bond_dissociation_enthalpy_kcal_per_mol": 85.9}
{"bond": "C-O", "radicals_formed": "[CH2]C(=O)NCC1CC1 + [OH]", "bond_dissociation_enthalpy_kcal_per_mol": 92.3}
{"bond": "C-N", "radicals_formed": "O=[C]CO + [NH]CC1CC1", "bond_dissociation_enthalpy_kcal_per_mol": 99.2}
{"bond": "C-N", "radicals_formed": "[NH]C(=O)CO + [CH2]C1CC1", "bond_dissociation_enthalpy_kcal_per_mol": 94.6}
{"bond": "C-C", "radicals_formed": "[CH2]NC(=O)CO + [CH]1CC1", "bond_dissociation_enthalpy_kcal_per_mol": 93.1}
{"bond": "C-H", "radicals_formed": "O=C([CH]O)NCC1CC1 + [H]", "bond_dissociation_enthalpy_kcal_per_mol": 85.0}
{"bond": "O-H", "radicals_formed": "[O]CC(=O)NCC1CC1 + [H]", "bond_dissociation_enthalpy_kcal_per_mol": 105.4}
{"bond": "N-H", "radicals_formed": "O=C(CO)[N]CC1CC1 + [H]", "bond_dissociation_enthalpy_kcal_per_mol": 108.1}
{"bond": "C-H", "radicals_formed": "O=C(CO)N[CH]C1CC1 + [H]", "bond_dissociation_enthalpy_kcal_per_mol": 93.2}
{"bond": "C-H", "radicals_formed": "O=C(CO)NC[C]1CC1 + [H]", "bond_dissociation_enthalpy_kcal_per_mol": 106.8}
{"bond": "C-H", "radicals_formed": "O=C(CO)NCC1[CH]C1 + [H]", "bond_dissociation_enthalpy_kcal_per_mol": 109.0}